**Computed bond lengths and angles (isolated molecules, atoms numbered as in the SMILES, hydrogens last)**

C=C(C)C[C@@H](N)P(C)C

bond: length (Å)
C1=C2: 1.336
C2-C3: 1.500
C2-C4: 1.505
C4-C5: 1.531
C5-N6: 1.460
C5-P7: 1.861
P7-C8: 1.838
P7-C9: 1.835

angle: value (degrees)
C1-C2-C3: 121.9
C1-C2-C4: 121.3
C3-C2-C4: 116.8
C2-C4-C5: 112.8
C4-C5-N6: 109.0
C4-C5-P7: 109.3
N6-C5-P7: 113.5
C5-P7-C8: 99.4
C5-P7-C9: 100.8
C8-P7-C9: 98.9

C=C(C)C[C@@H](N)S

bond: length (Å)
C1=C2: 1.335
C2-C3: 1.501
C2-C4: 1.505
C4-C5: 1.528
C5-N6: 1.451
C5-S7: 1.814

angle: value (degrees)
C1-C2-C3: 122.0
C1-C2-C4: 121.4
C3-C2-C4: 116.6
C2-C4-C5: 112.3
C4-C5-N6: 109.4
C4-C5-S7: 112.1
N6-C5-S7: 109.7

C=C[C@@H](C)N

bond: length (Å)
C1=C2: 1.332
C2-C3: 1.498
C3-C4: 1.521
C3-N5: 1.465

angle: value (degrees)
C1-C2-C3: 124.1
C2-C3-C4: 110.9
C2-C3-N5: 108.3
C4-C3-N5: 108.4

C=C[C@@H](N)CCC(C)=O

bond: length (Å)
C1=C2: 1.333
C2-C3: 1.502
C3-N4: 1.465
C3-C5: 1.527
C5-C6: 1.520
C6-C7: 1.517
C7-C8: 1.504
C7=O9: 1.211

angle: value (degrees)
C1-C2-C3: 124.0
C2-C3-N4: 113.1
C2-C3-C5: 112.3
N4-C3-C5: 108.0
C3-C5-C6: 112.8
C5-C6-C7: 114.0
C6-C7-C8: 116.2
C6-C7-O9: 121.9
C8-C7-O9: 121.9